Computed conformers of FC[C@@H]1CC[C@@H]1c1cccs1 (gas phase, atoms numbered as in the SMILES, hydrogens last, ±0.1 kcal/mol)

conformer  shape                                ΔE (kcal/mol)
1          F1-C2-C3-C4 40°; C5-C6-C7-C8 -21°    0.00
2          F1-C2-C3-C4 -179°; C5-C6-C7-C8 -13°  0.33
3          F1-C2-C3-C4 39°; C5-C6-C7-C8 150°    0.60
4          F1-C2-C3-C4 41°; C5-C6-C7-C8 169°    2.14